**Computed geometry (gas phase, Å, at the energy minimum)**

C/N=C\S(C)(=O)=O, C3H7NO2S

Rotational constants (GHz): 3.820, 1.720, 1.624

14
C/N=C\S(C)(=O)=O C3H7NO2S
H 0.90 0.00 -2.20
H 1.06 -2.00 0.46
H -0.63 1.32 0.88
N 0.76 1.44 -0.76
C 0.11 -1.58 0.77
H -0.55 -2.37 1.14
S -0.71 -0.92 -0.66
O -0.73 -1.94 -1.67
O -1.92 -0.29 -0.22
H 0.23 -0.80 1.51
C 0.19 1.92 0.49
H 1.00 1.98 1.21
C 0.45 0.32 -1.27
H -0.16 2.93 0.31

CC(C)[C@H]1CN[C@]2(N(N)CC(=O)c3ncc[nH]3)CC[C@H](F)[C@@H]12, C15H24FN5O

Rotational constants (GHz): 0.524, 0.161, 0.143

46
CC(C)[C@H]1CN[C@]2(N(N)CC(=O)c3ncc[nH]3)CC[C@H](F)[C@@H]12 C15H24FN5O
H 0.65 2.87 0.73
C 1.44 0.18 -3.43
H 0.15 0.53 3.09
H 1.41 -0.70 -4.08
C 3.15 -0.98 -2.06
C 2.82 -0.29 1.22
H -1.79 -0.17 1.97
H -1.83 1.07 0.73
H 0.46 0.66 -3.48
C 0.71 0.87 0.99
H -4.65 -2.03 -1.07
H -7.00 -1.45 -0.23
H 2.18 0.87 -3.84
C -2.51 -0.83 0.08
C 1.93 1.00 -1.10
H 2.70 -1.31 0.88
C -3.94 -0.68 0.37
C -1.57 0.02 0.90
H 1.24 1.88 2.83
O -2.14 -1.62 -0.77
H 2.58 1.68 0.78
F 4.20 -0.03 1.23
H 3.00 0.39 3.25
H 3.06 -1.87 -2.69
C 0.99 0.87 2.49
N 0.26 -1.49 0.94
H 0.79 2.87 -1.53
C 2.11 0.76 0.40
H 1.05 -0.89 -1.61
C -5.84 -0.13 1.15
N -4.87 -1.39 -0.33
H 1.97 -1.02 3.09
H -0.16 1.39 -1.62
C -6.09 -1.04 0.16
C 2.23 -0.07 2.63
N 0.18 2.07 0.33
H 3.92 -0.34 -2.49
N -4.50 0.09 1.28
N -0.19 -0.20 0.54
H 3.49 -1.30 -1.08
C 0.64 1.89 -1.08
H -0.11 -1.72 1.87
H -0.15 -2.14 0.29
H 2.77 1.59 -1.48
C 1.82 -0.23 -2.01
H -6.56 0.38 1.78

CC(C)[C@H]1CN[C@@]2(N(N)CC(=O)c3ncc[nH]3)CC[C@H](F)[C@H]12, C15H24FN5O

Rotational constants (GHz): 0.447, 0.213, 0.163

46
CC(C)[C@H]1CN[C@@]2(N(N)CC(=O)c3ncc[nH]3)CC[C@H](F)[C@H]12 C15H24FN5O
H 4.32 0.61 0.42
H -1.75 -2.97 1.84
O -0.26 2.35 -2.60
H 3.42 -1.43 1.18
H -0.77 0.51 2.20
H -2.01 -1.53 2.83
H 3.91 0.01 -1.20
N -0.10 1.17 0.29
N 0.75 -0.13 -1.53
C -1.36 -2.39 2.68
H 0.44 -1.35 3.22
C 2.84 -1.00 0.37
C -0.73 0.14 1.17
H 0.14 2.00 0.81
H -1.75 -0.05 0.84
H 0.90 -3.81 3.20
C -4.11 3.24 -1.51
C 2.40 1.36 -0.36
N -2.81 3.18 -1.93
H -4.69 4.14 -1.54
N -3.34 1.14 -1.25
H -5.35 1.61 -0.70
H 2.02 -2.95 2.13
C -4.42 1.96 -1.10
C 0.97 -3.21 2.29
H 1.75 -0.80 -3.09
F 2.73 -2.00 -0.59
H 1.75 0.14 1.70
H 0.65 -3.83 1.45
C -1.02 1.51 -2.12
H 2.44 2.04 0.49
N 1.69 0.07 -2.58
C -2.39 1.90 -1.76
H -0.13 -1.75 0.27
H 1.38 0.81 -3.20
C 1.11 0.56 -0.26
C 3.50 0.27 -0.23
C 0.08 -1.97 2.39
C -0.63 0.06 -1.95
H 2.50 1.93 -1.28
C 0.16 -1.13 1.12
H -2.24 3.91 -2.31
C 1.49 -0.47 0.81
H -1.33 -0.41 -1.26
H -1.41 -3.01 3.57
H -0.75 -0.44 -2.91

OCC[C@@H]1C[C@H](O)C1, C6H12O2

Rotational constants (GHz): 5.546, 0.932, 0.899

20
OCC[C@@H]1C[C@H](O)C1 C6H12O2
H 1.44 -2.76 2.24
H 0.10 -2.70 0.42
O 1.81 -2.26 1.51
H -0.94 3.13 -0.58
H 0.53 0.05 1.66
H -0.89 -0.63 -0.97
C -1.11 2.07 -0.38
H 2.11 -0.57 -0.38
O -2.22 1.59 -1.14
H 1.32 -1.69 -1.51
H -2.99 2.09 -0.90
H 0.28 1.38 -1.84
H -1.05 -0.77 1.53
C -0.08 -0.62 1.05
C 0.75 -1.86 0.67
C 1.20 -1.12 -0.59
H -1.31 1.95 0.69
C 0.11 1.26 -0.77
C -0.04 -0.21 -0.44
H 0.98 1.67 -0.25

OCC[C@@H]1C[C@@H](O)C1, C6H12O2

Rotational constants (GHz): 5.735, 0.872, 0.845

20
OCC[C@@H]1C[C@@H](O)C1 C6H12O2
H 2.44 -0.64 -3.29
C -0.17 0.37 1.73
C 1.33 -0.75 -1.69
H 1.59 -1.78 -1.44
C -1.34 1.02 0.97
O 2.35 -0.15 -2.47
H -1.54 -0.01 -1.03
H 0.39 -0.77 -2.25
H -0.55 -0.23 2.56
H 0.95 1.09 -0.70
C 1.17 0.06 -0.43
H -2.06 -0.94 0.39
H -2.82 0.60 2.14
H 0.30 -1.55 0.69
H 0.63 1.01 2.09
C -1.36 -0.19 0.02
C 0.09 -0.50 0.48
H 2.13 0.07 0.10
H -1.02 1.92 0.46
O -2.51 1.38 1.66

C=C[C@H](OC/C=C\Cc1ccccc1)OC(C)=O, C15H18O3

Rotational constants (GHz): 0.704, 0.299, 0.238

36
C=C[C@H](OC/C=C\Cc1ccccc1)OC(C)=O C15H18O3
C -2.26 -1.51 -0.01
C 2.89 1.91 -1.82
H 2.07 0.02 0.56
C 0.57 1.28 -1.69
C 3.19 0.65 -2.34
C -1.78 0.04 1.70
H -3.11 -2.17 -0.21
O -2.41 -1.13 1.35
H 1.33 3.18 -1.07
H -1.20 -0.53 -2.36
C 1.88 0.42 1.55
H -0.45 1.53 -1.42
C 0.86 0.02 -2.21
C 0.45 0.84 1.62
C 1.58 2.22 -1.49
O -0.36 -0.22 1.78
H -0.75 -3.01 0.47
H 2.09 -0.36 2.28
H -0.12 -1.51 -3.34
H -1.91 0.81 0.93
H -1.75 1.40 3.40
H 2.52 1.28 1.72
C -2.27 0.53 3.03
H 4.21 0.40 -2.60
C 2.18 -0.28 -2.53
O 0.04 1.98 1.53
H -2.36 -0.63 -0.65
H 0.76 -2.67 -1.31
H -3.79 -0.89 3.31
C -0.98 -2.24 -0.27
H -3.59 0.37 4.65
C -0.13 -2.05 -1.28
H 2.42 -1.26 -2.94
H 3.68 2.63 -1.67
C -0.23 -1.02 -2.37
C -3.28 -0.03 3.70